Isomers (computed, isolated molecules, 298.15 K, from a machine-learned potential, ±0.8 kJ/mol)

C8H9NO3

isomer: relative enthalpy (kJ/mol)
- C=C(CO/C=C/C#N)C(=O)OC: 0.0
- C=C(CO/C=C\C#N)C(=O)OC: 5.1

C4H7NO2S

- NC(=O)[C@H](O)/C=C\S: 0.0
- NC(=O)[C@H](O)/C=C/S: 2.7